# Geometry of CC(=O)[C@@H](c1cn[nH]c1Cl)[C@](C)(O)Cl, C8H10Cl2N2O2, computed (isolated molecules, Å, at the energy minimum)

24
C8H10Cl2N2O2
C 1.3208 -0.8292 -1.4983
H -1.4911 -2.2292 -0.7726
C 1.3473 1.8524 1.1279
Cl 2.4637 -1.9712 -0.9602
H 1.8503 -0.7454 -3.5431
C -1.2473 -1.0444 0.9877
H 0.8476 -0.9268 1.0791
Cl -1.3605 2.0068 1.0033
H 1.3554 2.7165 1.7867
H -1.0755 1.3408 -1.7008
C 0.0553 -0.3014 0.6519
H -0.5237 0.0810 2.9789
C 0.1384 1.0133 1.4592
H 2.2441 1.2597 1.3092
O 0.1330 0.7776 2.8083
C -2.0894 -1.5904 -0.1227
N 0.2958 0.4669 -3.0001
N 1.2644 -0.4414 -2.7876
H 1.3307 2.1822 0.0940
O -1.5578 -1.1956 2.1537
C 0.3403 -0.1536 -0.8059
H -2.4554 -0.7679 -0.7375
H -2.9221 -2.1436 0.2990
C -0.2642 0.6429 -1.8102

Rotational constants (GHz): 0.767, 0.407, 0.387